Calculated positions (Å), relaxed molecules. Atoms in the order of the SMILES, hydrogens last

# COCOC(=O)OCC=O

Bonds of each atom but hydrogen, with their lengths:
C1: O2 1.420, H11 1.089, H12 1.085, H13 1.093
O2: C1 1.420, C3 1.372
C3: O2 1.372, O4 1.437, H14 1.091, H15 1.084
O4: C3 1.437, C5 1.334
C5: O4 1.334, O6 1.199, O7 1.340
O6: C5 1.199
O7: C5 1.340, C8 1.413
C8: O7 1.413, C9 1.509, H16 1.089, H17 1.091
C9: C8 1.509, O10 1.202, H18 1.104
O10: C9 1.202

Angles: C1–O2–C3 113°, O2–C3–O4 112°, C3–O4–C5 115°, O4–C5–O6 127°, O4–C5–O7 107°, O6–C5–O7 125°, C5–O7–C8 114°, O7–C8–C9 112°, C8–C9–O10 124°

atom x y z
C1 1.819 -0.455 -2.240
O2 1.834 0.646 -1.343
C3 2.101 0.282 -0.047
O4 1.058 -0.538 0.505
C5 -0.010 0.135 0.937
O6 -0.126 1.325 1.029
O7 -0.933 -0.767 1.298
C8 -2.168 -0.191 1.671
C9 -2.950 0.295 0.475
O10 -2.565 0.202 -0.660
H11 0.993 -1.129 -2.018
H12 1.694 -0.042 -3.235
H13 2.762 -1.005 -2.188
H14 2.985 -0.353 0.027
H15 2.195 1.191 0.536
H16 -2.734 -0.976 2.171
H17 -2.027 0.641 2.362
H18 -3.929 0.741 0.723

# O=C1N[C@H](F)[C@@H]1C(F)F

Bonds of each atom but hydrogen, with their lengths:
O1: C2 1.194
C2: O1 1.194, N3 1.380, C6 1.545
N3: C2 1.380, C4 1.431, H10 1.006
C4: N3 1.431, F5 1.376, C6 1.545, H11 1.086
F5: C4 1.376
C6: C2 1.545, C4 1.545, C7 1.505, H12 1.088
C7: C6 1.505, F8 1.358, F9 1.352, H13 1.088
F8: C7 1.358
F9: C7 1.352

Angles: O1–C2–N3 133°, O1–C2–C6 136°, N3–C2–C6 90°, C2–N3–C4 96°, N3–C4–F5 113°, N3–C4–C6 89°, F5–C4–C6 114°, C2–C6–C4 85°, C2–C6–C7 117°, C4–C6–C7 116°, C6–C7–F8 109°, C6–C7–F9 109°, F8–C7–F9 108°

atom x y z
O1 -0.664 2.206 0.950
C2 -0.048 1.229 0.648
N3 1.296 0.988 0.450
C4 1.154 -0.406 0.161
F5 1.498 -0.716 -1.135
C6 -0.368 -0.259 0.380
C7 -1.239 -0.569 -0.807
F8 -1.278 -1.914 -0.991
F9 -2.501 -0.157 -0.549
H10 2.109 1.570 0.565
H11 1.698 -1.088 0.807
H12 -0.754 -0.776 1.256
H13 -0.904 -0.109 -1.734